Reaction enthalpies from bond strengths, calculated (gas phase, 298.15 K, bond dissociation enthalpies in kcal/mol, ±0.5 kcal/mol):

COC(=O)c1ccc(O)[nH]1 + CCl (chloromethane) -> C (methane) + COC(=O)c1cc(Cl)c(O)[nH]1: ΔH -3.6 kcal/mol
  broken: H-C in COC(=O)c1ccc(O)[nH]1 120.3, C-Cl in CCl (chloromethane) 83.6
  formed: H-C in C (methane) 104.7, C-Cl in COC(=O)c1cc(Cl)c(O)[nH]1 102.8

CP(=O)(O)O (methylphosphonic acid) + CCl (chloromethane) -> COP(C)(=O)O + Cl (hydrogen chloride): ΔH 4.4 kcal/mol
  broken: O-H in CP(=O)(O)O (methylphosphonic acid) 114.8, C-Cl in CCl (chloromethane) 83.6
  formed: O-C in COP(C)(=O)O 91.0, H-Cl in Cl (hydrogen chloride) 103.0

NNc1ncns1 + [H][H] (hydrogen) -> N (ammonia) + Nc1ncns1: ΔH -39.2 kcal/mol
  broken: N-N in NNc1ncns1 57.7, H-H in [H][H] (hydrogen) 104.1
  formed: N-H in N (ammonia) 107.2, N-H in Nc1ncns1 93.8

CC(C)c1cccnc1OP(=O)(O)O + O (water) -> CC(C)c1cccnc1O + O=P(O)(O)O (phosphoric acid): ΔH 0.3 kcal/mol
  broken: C-O in CC(C)c1cccnc1OP(=O)(O)O 110.0, O-H in O (water) 118.6
  formed: C-O in CC(C)c1cccnc1O 113.6, O-H in O=P(O)(O)O (phosphoric acid) 114.7

NCc1cc(C(N)=O)no1 + O (water) -> NO (hydroxylamine) + NCc1cc(C=O)no1: ΔH 65.9 kcal/mol
  broken: N-C in NCc1cc(C(N)=O)no1 103.8, O-H in O (water) 118.6
  formed: N-O in NO (hydroxylamine) 63.6, C-H in NCc1cc(C=O)no1 92.9

C=CCCC(C=C)C1CO1 + CCl (chloromethane) -> C=CC(C)CC(C=C)C1CO1 + Cl (hydrogen chloride): ΔH -9.1 kcal/mol
  broken: C-H in C=CCCC(C=C)C1CO1 85.4, C-Cl in CCl (chloromethane) 83.6
  formed: C-C in C=CC(C)CC(C=C)C1CO1 75.1, H-Cl in Cl (hydrogen chloride) 103.0

C=CC(O)C(=O)OCC(C)(C)C + OO (hydrogen peroxide) -> C=CC(O)C(=O)OCO + CC(C)(C)O (tert-butanol): ΔH -58.2 kcal/mol
  broken: C-C in C=CC(O)C(=O)OCC(C)(C)C 88.7, O-O in OO (hydrogen peroxide) 50.1
  formed: C-O in C=CC(O)C(=O)OCO 100.9, C-O in CC(C)(C)O (tert-butanol) 96.1